## Electron affinities of radicals, calculated (isolated molecules, 298.15 K, from a machine-learned potential, ±0.02 eV)

radical,anion,electron affinity (eV)
[CH2]C(=O)OC1CCN(Cl)CC1,[CH2-]C(=O)OC1CCN(Cl)CC1,2.026